## Conformers, calculated (gas phase, atoms numbered as in the SMILES, hydrogens last, ±0.004 eV)

### FC(F)(F)O[C@@H]1CCCC[C@H](CSc2ccncc2)CS1

| conformer | shape | energy above the lowest (eV) |
| --- | --- | --- |
| 1 | F1-C2-O5-C6 -57°; C2-O5-C6-C7 -135°; C10-C11-C12-S13 163°; C11-C12-S13-C14 90°; C12-S13-C14-C15 32° | 0.000 |
| 2 | F1-C2-O5-C6 -59°; C2-O5-C6-C7 -124°; C10-C11-C12-S13 171°; C11-C12-S13-C14 -179°; C12-S13-C14-C15 1° | 0.111 |
| 3 | F1-C2-O5-C6 65°; C2-O5-C6-C7 -132°; C10-C11-C12-S13 170°; C11-C12-S13-C14 -70°; C12-S13-C14-C15 169° | 0.115 |
| 4 | F1-C2-O5-C6 62°; C2-O5-C6-C7 -128°; C10-C11-C12-S13 -64°; C11-C12-S13-C14 175°; C12-S13-C14-C15 4° | 0.123 |
| 5 | F1-C2-O5-C6 -176°; C2-O5-C6-C7 -130°; C10-C11-C12-S13 171°; C11-C12-S13-C14 -65°; C12-S13-C14-C15 162° | 0.157 |

### FC(F)(F)O[C@@H]1CCCC[C@H]1S

| conformer | shape | energy above the lowest (eV) |
| --- | --- | --- |
| 1 | F1-C2-O5-C6 -64°; C2-O5-C6-C7 -99°; C10-C11-S12-H23 -179°; O5 on C6 equatorial; S12 on C11 equatorial | 0.000 |
| 2 | F1-C2-O5-C6 178°; C2-O5-C6-C7 -102°; C10-C11-S12-H23 52°; O5 on C6 equatorial; S12 on C11 equatorial | 0.051 |
| 3 | F1-C2-O5-C6 -178°; C2-O5-C6-C7 -131°; C10-C11-S12-H23 -76°; O5 on C6 axial; S12 on C11 axial | 0.076 |
| 4 | F1-C2-O5-C6 -164°; C2-O5-C6-C7 -70°; C10-C11-S12-H23 -78°; O5 on C6 axial; S12 on C11 axial | 0.118 |
| 5 | F1-C2-O5-C6 -75°; C2-O5-C6-C7 42°; C10-C11-S12-H23 176°; O5 on C6 equatorial; S12 on C11 equatorial | 0.118 |

### FC(F)(F)O[C@@H]1CCCC[C@H]2CNC[C@@H]21

| conformer | shape | energy above the lowest (eV) |
| --- | --- | --- |
| 1 | F1-C2-O5-C6 57°; C2-O5-C6-C7 -104° | 0.000 |
| 2 | F1-C2-O5-C6 57°; C2-O5-C6-C7 -108° | 0.026 |
| 3 | F1-C2-O5-C6 176°; C2-O5-C6-C7 -101° | 0.030 |
| 4 | F1-C2-O5-C6 -159°; C2-O5-C6-C7 -66° | 0.051 |
| 5 | F1-C2-O5-C6 32°; C2-O5-C6-C7 -159° | 0.136 |